Conformers, computed (gas phase, atoms numbered as in the SMILES, hydrogens last, ±0.004 eV):

O/N=C\[C@H](C#Cc1c[nH]nn1)[C@]1(Cl)CN1:

conformer	shape	ΔE (eV)
1	H16-O1-N2-C3 176°; N2-C3-C4-C5 -146°; C3-C4-C12-Cl13 61°	0.000
2	H16-O1-N2-C3 -178°; N2-C3-C4-C5 -84°; C3-C4-C12-Cl13 -60°	0.001
3	H16-O1-N2-C3 -179°; N2-C3-C4-C5 -116°; C3-C4-C12-Cl13 -68°	0.018
4	H16-O1-N2-C3 176°; N2-C3-C4-C5 -143°; C3-C4-C12-Cl13 58°	0.040

O/N=C\[C@H](C#Cc1c[nH]nn1)[C@@]1(Cl)CN1:

conformer	shape	ΔE (eV)
1	H16-O1-N2-C3 -177°; N2-C3-C4-C5 -86°; C3-C4-C12-Cl13 -63°	0.000
2	H16-O1-N2-C3 176°; N2-C3-C4-C5 -146°; C3-C4-C12-Cl13 -177°	0.001
3	H16-O1-N2-C3 177°; N2-C3-C4-C5 -146°; C3-C4-C12-Cl13 65°; hydrogen bond N15-H···O1 2.28 Å	0.012
4	H16-O1-N2-C3 -178°; N2-C3-C4-C5 -102°; C3-C4-C12-Cl13 61°	0.042

N/C(O)=C/C(=O)CCCl:

conformer	shape	ΔE (eV)
1	H10-N1-C2-O3 -169°; N1-C2-O3-H12 -179°; C2-C4-C5-O6 0°; C4-C5-C7-C8 -130°; C5-C7-C8-Cl9 68°; hydrogen bond O3-H···O6 1.50 Å	0.000
2	H10-N1-C2-O3 -10°; N1-C2-O3-H12 -179°; C2-C4-C5-O6 0°; C4-C5-C7-C8 -169°; C5-C7-C8-Cl9 179°; hydrogen bond O3-H···O6 1.53 Å	0.015
3	H10-N1-C2-O3 -11°; N1-C2-O3-H12 -180°; C2-C4-C5-O6 -1°; C4-C5-C7-C8 1°; C5-C7-C8-Cl9 -72°; hydrogen bond O3-H···O6 1.48 Å	0.070

N/C(O)=C\C(=O)CCCl:

conformer	shape	ΔE (eV)
1	H10-N1-C2-O3 4°; N1-C2-O3-H12 -179°; C2-C4-C5-O6 -1°; C4-C5-C7-C8 -133°; C5-C7-C8-Cl9 70°; hydrogen bond N1-H···O6 1.84 Å	0.000
2	H10-N1-C2-O3 -180°; N1-C2-O3-H12 -180°; C2-C4-C5-O6 0°; C4-C5-C7-C8 180°; C5-C7-C8-Cl9 -180°; hydrogen bond N1-H···O6 1.87 Å	0.001
3	H10-N1-C2-O3 -173°; N1-C2-O3-H12 -17°; C2-C4-C5-O6 3°; C4-C5-C7-C8 -178°; C5-C7-C8-Cl9 178°; hydrogen bond N1-H···O6 1.85 Å	0.133
4	H10-N1-C2-O3 -30°; N1-C2-O3-H12 -17°; C2-C4-C5-O6 2°; C4-C5-C7-C8 -139°; C5-C7-C8-Cl9 70°; hydrogen bond N1-H···O6 1.83 Å	0.143

CCCSSCCC:

conformer	shape	ΔE (eV)
1	C1-C2-C3-S4 179°; C2-C3-S4-S5 -64°; C3-S4-S5-C6 -94°; S4-S5-C6-C7 64°; S5-C6-C7-C8 61°	0.000
2	C1-C2-C3-S4 -64°; C2-C3-S4-S5 -61°; C3-S4-S5-C6 -94°; S4-S5-C6-C7 64°; S5-C6-C7-C8 61°	0.004
3	C1-C2-C3-S4 -180°; C2-C3-S4-S5 68°; C3-S4-S5-C6 86°; S4-S5-C6-C7 66°; S5-C6-C7-C8 66°	0.008
4	C1-C2-C3-S4 177°; C2-C3-S4-S5 66°; C3-S4-S5-C6 -95°; S4-S5-C6-C7 -66°; S5-C6-C7-C8 -180°	0.012
5	C1-C2-C3-S4 -64°; C2-C3-S4-S5 -63°; C3-S4-S5-C6 -95°; S4-S5-C6-C7 66°; S5-C6-C7-C8 177°	0.016

NC(=O)CC(=O)/N=C\S:

conformer	shape	ΔE (eV)
1	H10-N1-C2-O3 -174°; N1-C2-C4-C5 -9°; C2-C4-C5-O6 5°; C4-C5-N7-C8 -179°; N7-C8-S9-H15 180°; hydrogen bond N1-H···O6 1.96 Å	0.000
2	H10-N1-C2-O3 7°; N1-C2-C4-C5 33°; C2-C4-C5-O6 -25°; C4-C5-N7-C8 -124°; N7-C8-S9-H15 -12°; hydrogen bond N1-H···O6 2.00 Å	0.006
3	H10-N1-C2-O3 176°; N1-C2-C4-C5 48°; C2-C4-C5-O6 109°; C4-C5-N7-C8 -154°; N7-C8-S9-H15 -9°; hydrogen bond N1-H···N7 2.13 Å	0.034
4	H10-N1-C2-O3 -4°; N1-C2-C4-C5 -14°; C2-C4-C5-O6 13°; C4-C5-N7-C8 -122°; N7-C8-S9-H15 166°; hydrogen bond N1-H···O6 1.96 Å	0.036